Calculated enthalpies of isomers (gas phase, 298.15 K)

C13H17N3O4 (±1.3 kJ/mol)

| isomer | ΔH relative to the lowest isomer listed (kJ/mol) |
| --- | --- |
| NC(=O)[C@H]1OCC[C@H]1NC(=O)c1cc2c(o1)NCCC2 | 0.0 |
| NC(=O)[C@H]1OCC[C@@H]1NC(=O)c1cc2c(o1)NCCC2 | 2.5 |

C12H10ClNO2S (±3 kJ/mol)

| isomer | ΔH relative to the lowest isomer listed (kJ/mol) |
| --- | --- |
| O=C(O)c1cccc(CCc2cnsc2)c1Cl | 0.0 |
| O=C(O)[C@H](Nc1ccc(Cl)cc1)c1cccs1 | 8.6 |
| O=C(O)[C@H](Nc1cccs1)c1ccc(Cl)cc1 | 20.6 |
| CS(=O)(=O)c1cccnc1-c1ccc(Cl)cc1 | 79.0 |
| CS(=O)(=O)c1ncccc1-c1ccc(Cl)cc1 | 81.6 |
| O=[N+]([O-])c1ccc(C[C@H](Cl)c2cccs2)cc1 | 290.7 |

C20H35NOSSi (±1.4 kJ/mol)

| isomer | ΔH relative to the lowest isomer listed (kJ/mol) |
| --- | --- |
| CCOC[C@H](c1cccnc1C(C)(C)C)[C@@H]1CS[C@H]([Si](C)(C)C)C1 | 0.0 |
| CCOC[C@H](c1cccnc1C(C)(C)C)[C@@H]1CS[C@@H]([Si](C)(C)C)C1 | 4.0 |
| CCOC[C@H](c1cccnc1C(C)(C)C)[C@H]1CS[C@H]([Si](C)(C)C)C1 | 4.8 |
| CCOC[C@H](c1cccnc1C(C)(C)C)[C@H]1CS[C@@H]([Si](C)(C)C)C1 | 7.3 |

C9H14N4O2S2 (±3 kJ/mol)

| isomer | ΔH relative to the lowest isomer listed (kJ/mol) |
| --- | --- |
| O=C(SC[C@H](O)[C@@H]1CCCCN1)c1nnns1 | 0.0 |
| CS[C@H]1CC[C@H](S(=O)(=O)c2nccnn2)CN1 | 72.3 |

C2H8O8P2S (±1 kJ/mol)

| isomer | ΔH relative to the lowest isomer listed (kJ/mol) |
| --- | --- |
| C[S@](=O)CO[P@@](=O)(O)OP(=O)(O)O | 0.0 |
| C[S@](=O)CO[P@](=O)(O)OP(=O)(O)O | 8.6 |

C6H8O4S (±0.9 kJ/mol)

| isomer | ΔH relative to the lowest isomer listed (kJ/mol) |
| --- | --- |
| CSC(=O)/C=C\[C@H](O)C(=O)O | 0.0 |
| CSC(=O)/C=C/[C@H](O)C(=O)O | 7.0 |

C15H28O3SSi (±1.3 kJ/mol)

| isomer | ΔH relative to the lowest isomer listed (kJ/mol) |
| --- | --- |
| COC(=O)[C@H]1CC[C@H]2SCC[C@@H]([C@H](O)[Si](C)(C)C)[C@@H]2C1 | 0.0 |
| COC(=O)[C@H]1CC[C@H]2SCC[C@H]([C@@H](O)[Si](C)(C)C)[C@H]2C1 | 3.5 |
| COC(=O)[C@H]1CC[C@H]2SCC[C@H]([C@H](O)[Si](C)(C)C)[C@H]2C1 | 13.7 |
| COC(=O)[C@H]1CC[C@H]2SCC[C@H]([C@@H](O)[Si](C)(C)C)[C@@H]2C1 | 14.7 |

C8H10N4O5S2 (±1.2 kJ/mol)

| isomer | ΔH relative to the lowest isomer listed (kJ/mol) |
| --- | --- |
| NS(=O)(=O)[C@H](c1[nH]c(O)nc1O)[C@H](O)c1ccns1 | 0.0 |
| NS(=O)(=O)[C@H](c1[nH]c(O)nc1O)[C@@H](O)c1ccns1 | 0.7 |